Distorted molecules: calculated forces (eV/Å, ±0.009) and positions (Å); atoms in the order of the SMILES, hydrogens last

**C=C[C@H](Br)S/C=C\c1cccs1**

Energy above the relaxed shape: 1.191 eV

{"atoms": ["C", "C", "C", "Br", "S", "C", "C", "C", "C", "C", "C", "S", "H", "H", "H", "H", "H", "H", "H", "H", "H"],
 "forces": [[-2.043, 1.399, 0.899], [1.872, -0.411, -0.965], [0.559, -2.111, -0.055], [-0.189, -0.081, 0.183], [0.117, 0.605, 0.877], [-0.953, -5.983, -6.545], [0.973, 3.607, 7.741], [0.129, 0.211, -1.223], [-1.067, -1.053, 2.769], [1.497, 2.271, -4.606], [-1.153, 1.204, 4.981], [-0.025, -1.566, -0.739], [0.694, -0.791, 0.321], [0.12, 0.032, -0.448], [-0.128, -0.035, 0.056], [-1.009, 1.362, -0.388], [0.498, 2.748, 0.038], [-0.248, 0.234, -1.302], [0.209, 0.037, -0.711], [-0.278, -1.028, 0.078], [0.424, -0.651, -0.962]],
 "positions": [[0.635, -1.654, -4.185], [-0.283, -1.122, -3.329], [-0.378, -1.579, -1.925], [-2.179, -2.375, -1.748], [-0.094, -0.253, -0.817], [-0.174, -1.109, 0.721], [-0.159, -0.723, 1.905], [0.05, 0.696, 2.327], [0.354, 1.81, 1.506], [0.341, 2.978, 2.327], [0.186, 2.771, 3.593], [-0.12, 1.181, 4.0], [1.223, -2.486, -3.925], [0.708, -1.245, -5.169], [-0.881, -0.273, -3.628], [0.326, -2.46, -1.705], [-0.351, -2.289, 0.578], [-0.168, -1.395, 2.801], [0.454, 1.785, 0.455], [0.547, 4.009, 1.96], [0.052, 3.523, 4.406]]}

**CC#C/C=C/OCC(C)(C)C**

Energy above the relaxed shape: 0.313 eV

{"atoms": ["C", "C", "C", "C", "C", "O", "C", "C", "C", "C", "C", "H", "H", "H", "H", "H", "H", "H", "H", "H", "H", "H", "H", "H", "H", "H", "H"],
 "forces": [[0.587, 0.681, 0.318], [-3.209, -0.74, 0.278], [1.325, 0.307, -0.073], [0.593, 1.0, -0.196], [1.618, -0.058, -0.405], [-2.272, -0.496, 0.55], [0.871, 1.86, -1.132], [-1.216, -1.18, -0.363], [0.727, 0.527, 0.306], [-0.134, 0.063, 0.058], [-0.561, -0.115, 1.044], [-0.07, 0.212, -0.681], [0.169, 0.068, 0.123], [0.297, -0.662, 0.247], [0.464, -0.638, -0.011], [0.093, 0.22, 0.012], [-0.088, -0.77, 1.515], [-0.055, -0.295, -0.46], [-0.007, -0.076, -0.258], [-0.309, -0.011, -0.1], [-0.165, -0.053, 0.037], [-0.121, -0.335, 0.653], [0.993, 0.418, -0.237], [-0.252, -0.223, -0.444], [0.296, 0.352, -0.635], [0.335, 0.047, 0.09], [0.091, -0.102, -0.235]],
 "positions": [[-5.816, -1.375, 0.909], [-4.36, -1.108, 0.705], [-3.206, -0.91, 0.508], [-1.836, -0.673, 0.327], [-1.361, 0.579, 0.185], [-0.02, 0.934, -0.046], [0.891, -0.15, -0.103], [2.292, 0.484, -0.354], [2.263, 1.217, -1.685], [3.243, -0.692, -0.412], [2.655, 1.405, 0.783], [-5.978, -1.698, 1.958], [-6.191, -2.142, 0.228], [-6.382, -0.438, 0.714], [-1.182, -1.505, 0.285], [-2.015, 1.433, 0.204], [0.9, -0.692, 0.794], [0.62, -0.812, -0.91], [1.567, 2.052, -1.614], [3.272, 1.621, -1.862], [2.018, 0.569, -2.523], [3.247, -1.242, 0.507], [4.243, -0.37, -0.563], [3.009, -1.387, -1.2], [2.616, 0.848, 1.749], [3.638, 1.828, 0.63], [1.942, 2.227, 0.9]]}